Calculated tautomeric equilibria (gas phase, 298.15 K, ±1.7 kJ/mol)

{"tautomer_a": "CS(=O)(=O)CC(O)C=N", "tautomer_b": "CS(=O)(=O)CC(=O)CN", "delta_h_a_to_b_kj_per_mol": -26, "delta_g_a_to_b_kj_per_mol": -27, "b_at_equilibrium": ">99"}
{"tautomer_a": "CS(=O)(=O)CC(O)=CN", "tautomer_b": "CS(=O)(=O)CC(=O)CN", "delta_h_a_to_b_kj_per_mol": -25, "delta_g_a_to_b_kj_per_mol": -24, "b_at_equilibrium": ">99"}
{"tautomer_a": "CS(=O)(=O)C=C(O)CN", "tautomer_b": "CS(=O)(=O)CC(=O)CN", "delta_h_a_to_b_kj_per_mol": -19, "delta_g_a_to_b_kj_per_mol": -20, "b_at_equilibrium": ">99"}
{"tautomer_a": "C=C(O)ONC[Si](C)(C)C", "tautomer_b": "CC(=O)ONC[Si](C)(C)C", "delta_h_a_to_b_kj_per_mol": -106, "delta_g_a_to_b_kj_per_mol": -109, "b_at_equilibrium": ">99"}
{"tautomer_a": "C=C(O)C1=CC(=C(C)O)C1", "tautomer_b": "CC(=O)C1=CC(C(C)=O)C1", "delta_h_a_to_b_kj_per_mol": -74, "delta_g_a_to_b_kj_per_mol": -80, "b_at_equilibrium": ">99"}
{"tautomer_a": "C=C(O)C1=CC(C(=C)O)C1", "tautomer_b": "CC(=O)C1=CC(C(C)=O)C1", "delta_h_a_to_b_kj_per_mol": -87, "delta_g_a_to_b_kj_per_mol": -95, "b_at_equilibrium": ">99"}
{"tautomer_a": "C=C(O)C1C=C(C(C)=O)C1", "tautomer_b": "CC(=O)C1=CC(C(C)=O)C1", "delta_h_a_to_b_kj_per_mol": -46, "delta_g_a_to_b_kj_per_mol": -49, "b_at_equilibrium": ">99"}
{"tautomer_a": "C=C(O)C1=CC(C(C)=O)C1", "tautomer_b": "CC(=O)C1=CC(C(C)=O)C1", "delta_h_a_to_b_kj_per_mol": -41, "delta_g_a_to_b_kj_per_mol": -45, "b_at_equilibrium": ">99"}
{"tautomer_a": "N=C(O)C1=NC(=S)CS1", "tautomer_b": "NC(=O)c1nc(S)cs1", "delta_h_a_to_b_kj_per_mol": -95, "delta_g_a_to_b_kj_per_mol": -100, "b_at_equilibrium": ">99"}
{"tautomer_a": "NC(=O)C1=NC(=S)CS1", "tautomer_b": "NC(=O)c1nc(S)cs1", "delta_h_a_to_b_kj_per_mol": -46, "delta_g_a_to_b_kj_per_mol": -49, "b_at_equilibrium": ">99"}
{"tautomer_a": "N=C(O)c1nc(S)cs1", "tautomer_b": "NC(=O)c1nc(S)cs1", "delta_h_a_to_b_kj_per_mol": -52, "delta_g_a_to_b_kj_per_mol": -55, "b_at_equilibrium": ">99"}